Relaxed molecules, calculated positions (Å). Atoms in the order of the SMILES, hydrogens last

{"atoms": ["O", "C", "O", "C", "N", "O", "C", "C", "C", "C", "C", "C", "C", "C", "C", "C", "S", "H", "H", "H", "H", "H", "H", "H", "H", "H", "H", "H"],
 "positions": [[2.479, -1.169, 1.678], [1.541, -1.589, 1.054], [1.485, -2.817, 0.524], [0.266, -0.798, 0.81], [0.544, 0.62, 0.602], [1.4, 0.697, -0.546], [0.723, 1.098, -1.674], [1.488, 1.103, -2.839], [0.904, 1.489, -4.036], [-0.437, 1.865, -4.079], [-1.183, 1.852, -2.91], [-0.615, 1.47, -1.696], [-0.642, -0.942, 1.997], [-0.298, -1.09, 3.314], [-1.43, -1.122, 4.172], [-2.606, -0.994, 3.487], [-2.344, -0.836, 1.806], [2.309, -3.262, 0.761], [-0.219, -1.175, -0.09], [1.167, 0.92, 1.348], [2.526, 0.807, -2.787], [1.499, 1.495, -4.939], [-0.889, 2.162, -5.014], [-2.224, 2.146, -2.931], [-1.19, 1.472, -0.786], [0.725, -1.172, 3.649], [-1.374, -1.238, 5.242], [-3.606, -0.99, 3.882]]}

Bonds of each atom but hydrogen, with their lengths:
O1: C2 1.202
C2: O1 1.202, O3 1.339, C4 1.520
O3: C2 1.339, H18 0.966
C4: C2 1.520, N5 1.460, C13 1.501, H19 1.090
N5: C4 1.460, O6 1.434, H20 1.017
O6: N5 1.434, C7 1.375
C7: O6 1.375, C8 1.394, C12 1.389
C8: C7 1.394, C9 1.387, H21 1.081
C9: C8 1.387, C10 1.393, H22 1.081
C10: C9 1.393, C11 1.387, H23 1.080
C11: C10 1.387, C12 1.394, H24 1.082
C12: C7 1.389, C11 1.394, H25 1.076
C13: C4 1.501, C14 1.369, S17 1.716
C14: C13 1.369, C15 1.421, H26 1.080
C15: C14 1.421, C16 1.367, H27 1.078
C16: C15 1.367, S17 1.709, H28 1.075
S17: C13 1.716, C16 1.709

Double bond: O1=C2
Aromatic bonds: C7:C8, C7:C12, C8:C9, C9:C10, C10:C11, C11:C12, C13:C14, C13:S17, C14:C15, C15:C16, C16:S17

C4 [C@H]: H19, N5, C13 anticlockwise seen from C2

SMILES: O=C(O)[C@H](NOc1ccccc1)c1cccs1

---

{"atoms": ["C", "S", "O", "C", "Si", "C", "C", "C", "C", "H", "H", "H", "H", "H", "H", "H", "H", "H", "H", "H", "H", "H", "H", "H", "H"],
 "positions": [[-0.823, 3.766, -0.825], [-0.748, 2.022, -1.246], [-1.886, 1.385, -0.532], [0.733, 1.627, -0.311], [1.296, -0.177, -0.432], [0.151, -1.466, 0.318], [-0.995, -1.819, -0.634], [0.996, -2.722, 0.568], [-0.422, -0.961, 1.644], [-1.727, 4.162, -1.28], [-0.875, 3.856, 0.258], [0.053, 4.275, -1.223], [0.547, 1.914, 0.728], [1.539, 2.25, -0.709], [1.55, -0.473, -1.86], [2.59, -0.199, 0.289], [-1.636, -0.959, -0.824], [-1.608, -2.606, -0.187], [-0.619, -2.194, -1.588], [1.44, -3.1, -0.355], [0.363, -3.513, 0.978], [1.802, -2.533, 1.278], [-1.01, -1.753, 2.115], [0.367, -0.678, 2.346], [-1.077, -0.103, 1.487]]}

Bonds of each atom but hydrogen, with their lengths:
C1: S2 1.796, H10 1.087, H11 1.088, H12 1.089
S2: C1 1.796, O3 1.487, C4 1.795
O3: S2 1.487
C4: S2 1.795, Si5 1.894, H13 1.094, H14 1.094
Si5: C4 1.894, C6 1.880, H15 1.480, H16 1.481
C6: Si5 1.880, C7 1.531, C8 1.534, C9 1.530
C7: C6 1.531, H17 1.089, H18 1.093, H19 1.092
C8: C6 1.534, H20 1.092, H21 1.093, H22 1.091
C9: C6 1.530, H23 1.093, H24 1.093, H25 1.091

Double bond: S2=O3

SMILES: C[S@](=O)C[SiH2]C(C)(C)C

---

{"atoms": ["C", "C", "O", "C", "C", "C", "C", "N", "C", "O", "O", "H", "H", "H", "H", "H", "H", "H"],
 "positions": [[0.887, 2.541, 0.737], [0.406, 2.087, -0.418], [0.107, 0.797, -0.744], [0.35, -0.161, 0.248], [0.213, -1.531, -0.341], [-0.12, -1.749, -1.615], [-0.239, -3.077, -2.133], [-0.338, -4.146, -2.566], [-0.609, -0.067, 1.435], [-0.318, -0.455, 2.534], [-1.802, 0.427, 1.094], [1.098, 1.92, 1.593], [1.073, 3.599, 0.826], [0.194, 2.735, -1.254], [1.355, -0.048, 0.663], [0.397, -2.355, 0.336], [-0.307, -0.93, -2.293], [-2.345, 0.417, 1.893]]}

Bonds of each atom but hydrogen, with their lengths:
C1: C2 1.331, H12 1.078, H13 1.078
C2: C1 1.331, O3 1.364, H14 1.079
O3: C2 1.364, C4 1.400
C4: O3 1.400, C5 1.498, C9 1.529, H15 1.093
C5: C4 1.498, C6 1.335, H16 1.082
C6: C5 1.335, C7 1.430, H17 1.080
C7: C6 1.430, N8 1.158
N8: C7 1.158
C9: C4 1.529, O10 1.201, O11 1.336
O10: C9 1.201
O11: C9 1.336, H18 0.966

Double bonds: C1=C2, C5=C6, C9=O10
Triple bond: C7#N8

C4 [C@H]: H15, C5, C9 anticlockwise seen from O3
C5=C6 E: C4 and C7 on opposite sides

SMILES: C=CO[C@H](/C=C/C#N)C(=O)O

---

{"atoms": ["C", "C", "C", "C", "C", "S", "O", "C", "C", "N", "H", "H", "H", "H", "H", "H", "H", "H", "H", "H", "H"],
 "positions": [[1.883, 2.083, -2.226], [1.696, 1.671, -0.838], [1.539, 1.334, 0.309], [1.313, 0.934, 1.698], [-0.073, 0.367, 1.914], [-1.088, 0.858, 3.088], [-0.309, -0.591, 1.03], [-1.596, -1.23, 1.021], [-1.6, -2.126, -0.189], [-1.49, -1.316, -1.395], [2.323, 3.077, -2.277], [0.928, 2.107, -2.748], [2.541, 1.392, -2.75], [2.031, 0.159, 1.98], [1.447, 1.775, 2.372], [-1.724, -1.782, 1.95], [-2.365, -0.461, 0.951], [-0.803, -2.871, -0.077], [-2.55, -2.66, -0.208], [-0.609, -0.818, -1.388], [-1.493, -1.903, -2.218]]}

Bonds of each atom but hydrogen, with their lengths:
C1: C2 1.460, H11 1.088, H12 1.089, H13 1.089
C2: C1 1.460, C3 1.206
C3: C2 1.206, C4 1.463
C4: C3 1.463, C5 1.513, H14 1.093, H15 1.086
C5: C4 1.513, S6 1.628, O7 1.325
S6: C5 1.628
O7: C5 1.325, C8 1.437
C8: O7 1.437, C9 1.506, H16 1.088, H17 1.090
C9: C8 1.506, N10 1.457, H18 1.097, H19 1.090
N10: C9 1.457, H20 1.012, H21 1.011

Double bond: C5=S6
Triple bond: C2#C3

SMILES: CC#CCC(=S)OCCN

---

{"atoms": ["C", "C", "C", "C", "C", "C", "C", "C", "C", "O", "H", "H", "H", "H", "H", "H", "H", "H", "H", "H", "H", "H", "H", "H"],
 "positions": [[-0.684, 2.346, -1.73], [-0.255, 2.45, -0.473], [0.985, 1.797, 0.056], [0.67, 0.703, 1.081], [-0.025, -0.525, 0.484], [-0.417, -1.483, 1.57], [-1.669, -1.845, 1.842], [0.873, -1.236, -0.499], [0.322, -2.014, -1.604], [0.912, -0.73, -1.837], [-1.592, 2.834, -2.056], [-0.137, 1.759, -2.455], [-0.836, 3.027, 0.24], [1.609, 2.551, 0.541], [1.56, 1.382, -0.772], [1.596, 0.379, 1.566], [0.034, 1.114, 1.868], [-0.921, -0.208, -0.055], [0.394, -1.889, 2.169], [-2.501, -1.456, 1.269], [-1.895, -2.533, 2.644], [1.849, -1.522, -0.117], [0.879, -2.85, -2.009], [-0.753, -2.05, -1.727]]}

Bonds of each atom but hydrogen, with their lengths:
C1: C2 1.332, H11 1.081, H12 1.081
C2: C1 1.332, C3 1.498, H13 1.086
C3: C2 1.498, C4 1.532, H14 1.092, H15 1.090
C4: C3 1.532, C5 1.532, H16 1.094, H17 1.092
C5: C4 1.532, C6 1.500, C8 1.509, H18 1.093
C6: C5 1.500, C7 1.331, H19 1.087
C7: C6 1.331, H20 1.083, H21 1.081
C8: C5 1.509, C9 1.459, O10 1.431, H22 1.086
C9: C8 1.459, O10 1.432, H23 1.083, H24 1.083
O10: C8 1.431, C9 1.432

Double bonds: C1=C2, C6=C7

C5 [C@H]: H18, C6, C8 anticlockwise seen from C4

SMILES: C=CCC[C@H](C=C)[C@H]1CO1

---

{"atoms": ["C", "C", "C", "C", "C", "O", "S", "C", "C", "C", "C", "H", "H", "H", "H", "H", "H", "H", "H", "H", "H", "H", "H", "H", "H"],
 "positions": [[0.098, 1.121, 3.141], [0.106, -0.096, 2.596], [1.339, -0.944, 2.517], [-1.157, -0.683, 2.013], [-1.047, -0.777, 0.503], [-0.444, -1.658, -0.063], [-1.866, 0.557, -0.325], [-1.401, 0.208, -2.039], [-0.172, 0.951, -2.477], [1.181, 0.384, -2.161], [0.667, 0.36, -3.576], [-0.804, 1.715, 3.183], [0.999, 1.549, 3.56], [1.184, -1.89, 3.038], [1.575, -1.192, 1.481], [2.19, -0.435, 2.963], [-2.015, -0.07, 2.284], [-1.308, -1.699, 2.381], [-1.245, -0.869, -2.099], [-2.266, 0.474, -2.644], [-0.257, 2.029, -2.463], [1.974, 1.075, -1.923], [1.203, -0.552, -1.622], [0.359, -0.595, -3.977], [1.111, 1.034, -4.292]]}

Bonds of each atom but hydrogen, with their lengths:
C1: C2 1.333, H12 1.081, H13 1.082
C2: C1 1.333, C3 1.499, C4 1.510
C3: C2 1.499, H14 1.091, H15 1.091, H16 1.087
C4: C2 1.510, C5 1.517, H17 1.089, H18 1.091
C5: C4 1.517, O6 1.208, S7 1.771
O6: C5 1.208
S7: C5 1.771, C8 1.810
C8: S7 1.810, C9 1.501, H19 1.090, H20 1.089
C9: C8 1.501, C10 1.501, C11 1.504, H21 1.081
C10: C9 1.501, C11 1.506, H22 1.078, H23 1.080
C11: C9 1.504, C10 1.506, H24 1.081, H25 1.079

Double bonds: C1=C2, C5=O6

SMILES: C=C(C)CC(=O)SCC1CC1

---

{"atoms": ["C", "C", "O", "C", "C", "C", "C", "C", "C", "C", "C", "C", "C", "H", "H", "H", "H", "H", "H", "H", "H", "H", "H", "H", "H"],
 "positions": [[-1.489, -0.092, 1.424], [-0.71, -0.082, 2.475], [0.63, -0.423, 2.484], [1.167, -0.711, 1.241], [1.937, 0.255, 0.61], [2.51, -0.033, -0.624], [2.307, -1.274, -1.218], [1.531, -2.233, -0.571], [0.957, -1.955, 0.664], [-2.233, -0.103, 0.344], [-2.318, 1.007, -0.636], [-1.16, 1.187, -1.597], [-1.414, 2.194, -0.513], [-1.04, 0.202, 3.463], [2.079, 1.212, 1.09], [3.115, 0.712, -1.121], [2.755, -1.496, -2.175], [1.377, -3.2, -1.028], [0.351, -2.685, 1.18], [-2.791, -1.003, 0.104], [-3.302, 1.177, -1.049], [-1.39, 1.462, -2.615], [-0.32, 0.521, -1.467], [-0.737, 2.203, 0.329], [-1.811, 3.157, -0.796]]}

Bonds of each atom but hydrogen, with their lengths:
C1: C2 1.308, C10 1.312
C2: C1 1.308, O3 1.383, H14 1.080
O3: C2 1.383, C4 1.384
C4: O3 1.384, C5 1.387, C9 1.387
C5: C4 1.387, C6 1.391, H15 1.080
C6: C5 1.391, C7 1.391, H16 1.081
C7: C6 1.391, C8 1.393, H17 1.080
C8: C7 1.393, C9 1.390, H18 1.081
C9: C4 1.387, C8 1.390, H19 1.080
C10: C1 1.312, C11 1.483, H20 1.086
C11: C10 1.483, C12 1.516, C13 1.497, H21 1.081
C12: C11 1.516, C13 1.501, H22 1.079, H23 1.080
C13: C11 1.497, C12 1.501, H24 1.080, H25 1.079

Double bonds: C1=C2, C1=C10
Aromatic bonds: C4:C5, C4:C9, C5:C6, C6:C7, C7:C8, C8:C9

SMILES: C(=COc1ccccc1)=CC1CC1

---

{"atoms": ["C", "N", "C", "C", "C", "O", "O", "C", "C", "C", "C", "C", "F", "C", "C", "H", "H", "H", "H", "H", "H", "H", "H", "H", "H", "H", "H"],
 "positions": [[-2.478, -1.795, -1.587], [-1.847, -1.53, -0.301], [-0.658, -1.085, -0.267], [0.203, -0.759, -1.481], [1.26, -1.817, -1.64], [2.326, -1.825, -1.082], [0.858, -2.81, -2.458], [-0.009, -0.835, 1.072], [0.274, 0.629, 1.296], [1.567, 1.137, 1.194], [1.821, 2.493, 1.382], [0.759, 3.328, 1.672], [0.994, 4.638, 1.859], [-0.54, 2.861, 1.775], [-0.774, 1.506, 1.583], [-1.874, -2.456, -2.211], [-3.439, -2.269, -1.41], [-2.655, -0.867, -2.136], [0.71, 0.187, -1.302], [-0.396, -0.693, -2.383], [1.571, -3.461, -2.469], [0.928, -1.392, 1.122], [-0.684, -1.22, 1.835], [2.384, 0.467, 0.963], [2.82, 2.899, 1.309], [-1.339, 3.55, 2.005], [-1.782, 1.12, 1.658]]}

Bonds of each atom but hydrogen, with their lengths:
C1: N2 1.457, H16 1.091, H17 1.086, H18 1.093
N2: C1 1.457, C3 1.270
C3: N2 1.270, C4 1.524, C8 1.509
C4: C3 1.524, C5 1.504, H19 1.088, H20 1.085
C5: C4 1.504, O6 1.203, O7 1.348
O6: C5 1.203
O7: C5 1.348, H21 0.966
C8: C3 1.509, C9 1.508, H22 1.091, H23 1.089
C9: C8 1.508, C10 1.393, C15 1.396
C10: C9 1.393, C11 1.392, H24 1.082
C11: C10 1.392, C12 1.382, H25 1.081
C12: C11 1.382, F13 1.344, C14 1.384
F13: C12 1.344
C14: C12 1.384, C15 1.388, H26 1.080
C15: C9 1.396, C14 1.388, H27 1.082

Double bonds: N2=C3, C5=O6
Aromatic bonds: C9:C10, C9:C15, C10:C11, C11:C12, C12:C14, C14:C15

N2=C3 Z: C1 and C4 on the same side

SMILES: C/N=C(\CC(=O)O)Cc1ccc(F)cc1